Calculated effects of one substituent (isolated molecules, 298.15 K, ±1.8 kJ/mol):

**Bond dissociation enthalpy**

substituent	molecule	product	bond dissociation enthalpy (kJ/mol)
methoxycarbonyl	COC(=O)CNCC#N	COC(=O)C[NH] + [CH2]C#N	312
amino	N#CCNCN	[CH2]C#N + [NH]CN	313
H	CNCC#N	C[NH] + [CH2]C#N	314
benzyl	N#CCNCCc1ccccc1	[CH2]C#N + [NH]CCc1ccccc1	318
phenyl	N#CCNCc1ccccc1	[CH2]C#N + [NH]Cc1ccccc1	319

substituent	molecule	product	bond dissociation enthalpy (kJ/mol)
methoxy	COCC(O)(O)P(C)C	COC[C](O)P(C)C + [OH]	389
nitro	CP(C)C(O)(O)C[N+](=O)[O-]	CP(C)[C](O)C[N+](=O)[O-] + [OH]	390
H	CP(C)C(C)(O)O	C[C](O)P(C)C + [OH]	392
cyano	CP(C)C(O)(O)CC#N	CP(C)[C](O)CC#N + [OH]	395
4-aminophenyl	CP(C)C(O)(O)Cc1ccc(N)cc1	CP(C)[C](O)Cc1ccc(N)cc1 + [OH]	395

**Deprotonation enthalpy**

substituent	molecule	product	deprotonation enthalpy (kJ/mol)
methylsulfonyl	CS(=O)(=O)CC(=O)CCN	CS(=O)(=O)CC(=O)[CH-]CN	1457
acetamido	CC(=O)NCC(=O)CCN	CC(=O)NCC(=O)[CH-]CN	1469
formyl	NCCC(=O)CC=O	NC[CH-]C(=O)CC=O	1472
bromo	NCCC(=O)CBr	NC[CH-]C(=O)CBr	1475
mercapto	NCCC(=O)CS	NC[CH-]C(=O)CS	1486